**Conformers of CC(C)(C)C/C(O)=C/S, computed (gas phase, atoms numbered as in the SMILES, hydrogens last, ±0.1 kcal/mol)**

conformer: shape | relative energy (kcal/mol)
1: C1-C2-C5-C6 -57°; C2-C5-C6-O7 -74°; C5-C6-O7-H21 -180°; C6-C8-S9-H23 -100° | 0.00
2: C1-C2-C5-C6 -66°; C2-C5-C6-O7 -83°; C5-C6-O7-H21 180°; C6-C8-S9-H23 -101° | 0.00
3: C1-C2-C5-C6 -64°; C2-C5-C6-O7 -178°; C5-C6-O7-H21 179°; C6-C8-S9-H23 -98° | 3.13
4: C1-C2-C5-C6 -62°; C2-C5-C6-O7 -78°; C5-C6-O7-H21 0°; C6-C8-S9-H23 0° | 3.77
5: C1-C2-C5-C6 179°; C2-C5-C6-O7 -78°; C5-C6-O7-H21 -1°; C6-C8-S9-H23 -178° | 5.07